## Computed conformers (gas phase, atoms numbered as in the SMILES, hydrogens last, ±0.4 kJ/mol)

### N[C@H]1CC[C@H](C2CCC2)C1

conformer	shape	ΔE (kJ/mol)
1	H11-N1-C2-C3 66°; C4-C5-C6-C7 172°	0.0
2	H11-N1-C2-C3 -178°; C4-C5-C6-C7 172°	0.0
3	H11-N1-C2-C3 62°; C4-C5-C6-C7 69°	2.6
4	H11-N1-C2-C3 -180°; C4-C5-C6-C7 69°	2.9
5	H11-N1-C2-C3 -177°; C4-C5-C6-C7 51°	3.5

### N[C@H]1CC[C@@H](C2CCC2)C1

conformer	shape	ΔE (kJ/mol)
1	H11-N1-C2-C3 -176°; C4-C5-C6-C7 -172°	0.0
2	H11-N1-C2-C3 66°; C4-C5-C6-C7 -176°	2.4
3	H11-N1-C2-C3 -180°; C4-C5-C6-C7 -176°	3.1
4	H11-N1-C2-C3 -177°; C4-C5-C6-C7 65°	3.3
5	H11-N1-C2-C3 60°; C4-C5-C6-C7 -172°	5.1

### N[C@H]1CC[C@H]([C@@H]2CO2)C1

conformer	shape	ΔE (kJ/mol)
1	H10-N1-C2-C3 65°; C4-C5-C6-C7 29°	0.0
2	H10-N1-C2-C3 -177°; C4-C5-C6-C7 149°	1.2
3	H10-N1-C2-C3 -177°; C4-C5-C6-C7 26°	3.2
4	H10-N1-C2-C3 64°; C4-C5-C6-C7 142°	4.7
5	H10-N1-C2-C3 -175°; C4-C5-C6-C7 -92°	4.8